Torsional profiles (computed, gas phase, the rest relaxed at each angle, atoms numbered as in the SMILES, hydrogens last, from a machine-learned potential, ±0.1 kcal/mol)

Nc1ccc(-c2cnco2)cc1

C4-C5-C6-C7 angle (degrees)  energy (kcal/mol)
-165                         0.1
-150                         0.4
-135                         1.1
-120                         2.0
-105                         2.9
-90                          3.3
-75                          3.0
-60                          2.1
-45                          1.1
-30                          0.4
-15                          0.1
0                            0.0
15                           0.1
30                           0.4
45                           1.1
60                           2.1
75                           3.0
90                           3.3
105                          2.9
120                          2.0
135                          1.1
150                          0.4
165                          0.1
180                          0.0

CP(C)[C@@H]1CCC(=O)N1

C1-P2-C4-C5 angle (degrees)  energy (kcal/mol)
-165                         1.1
-150                         2.5
-135                         3.5
-120                         3.1
-105                         1.9
-90                          0.7
-75                          0.2
-60                          0.5
-45                          1.6
-30                          2.9
-15                          3.4
0                            2.8
15                           1.9
30                           1.0
45                           0.7
60                           1.1
75                           2.6
90                           4.6
105                          5.6
120                          4.9
135                          3.1
150                          1.1
165                          0.0
180                          0.0

FC(F)(F)[C@@H]1CN1

F1-C2-C5-C6 angle (degrees)  energy (kcal/mol)
-165                         2.7
-150                         3.2
-135                         2.5
-120                         1.2
-105                         0.2
-90                          0.0
-75                          0.6
-60                          1.7
-45                          2.9
-30                          3.2
-15                          2.4
0                            1.2
15                           0.2
30                           0.0
45                           0.6
60                           1.7
75                           2.8
90                           3.2
105                          2.5
120                          1.3
135                          0.3
150                          0.0
165                          0.5
180                          1.6

C#C[C@@H]1C=CCC[C@@H]1c1ccco1

C7-C8-C9-C10 angle (degrees)  energy (kcal/mol)
-165                          2.0
-150                          1.5
-135                          1.0
-120                          0.9
-105                          1.1
-90                           1.4
-75                           1.6
-60                           1.5
-45                           1.1
-30                           0.6
-15                           0.1
0                             0.0
15                            0.3
30                            1.1
45                            2.3
60                            3.6
75                            4.2
90                            3.6
105                           2.7
120                           1.9
135                           1.4
150                           1.3
165                           1.6
180                           2.0

CC(=O)/N=C/c1ccco1

C1-C2-N4-C5 angle (degrees)  energy (kcal/mol)
-165                         0.3
-150                         0.0
-135                         0.1
-120                         0.5
-105                         1.1
-90                          1.6
-75                          2.1
-60                          2.7
-45                          3.5
-30                          4.2
-15                          4.6
0                            4.7
15                           4.6
30                           4.2
45                           3.5
60                           2.7
75                           2.1
90                           1.6
105                          1.1
120                          0.5
135                          0.1
150                          0.0
165                          0.3
180                          0.5